**Bond strengths, computed (isolated molecules, 298.15 K, machine-learned potential, ±0.02 eV)**

C=C(C)c1ccn[nH]1:

bond: radicals formed; bond dissociation enthalpy (eV)
- C-C: C=[C]C + [c]1ccn[nH]1; 5.254
- C-H: C=C(C)c1[c]cn[nH]1 + [H] (hydrogen atom); 5.214
- C-H: C=C(C)c1c[c]n[nH]1 + [H] (hydrogen atom); 5.071
- C-H: [CH]=C(C)c1ccn[nH]1 + [H] (hydrogen atom); 4.876
- N-H: C=C(C)C1=CC=N[N]1 + [H] (hydrogen atom); 4.341
- C-C: C=[C]c1ccn[nH]1 + [CH3] (methyl radical); 4.147
- C-H: [CH2]C(=C)c1ccn[nH]1 + [H] (hydrogen atom); 3.858

C=CCc1cc[nH]n1:

- C-H: C=CCc1[c]c[nH]n1 + [H] (hydrogen atom); 5.238
- C-H: C=CCc1c[c][nH]n1 + [H] (hydrogen atom); 5.167
- C-H: [CH]=CCc1cc[nH]n1 + [H] (hydrogen atom); 4.826
- C-H: C=[C]Cc1cc[nH]n1 + [H] (hydrogen atom); 4.699
- N-H: C=CCC1=N[N]C=C1 + [H] (hydrogen atom); 4.596
- C-C: [CH2]C=C (allyl radical) + [c]1cc[nH]n1; 4.084
- C-C: [CH]=C (vinyl radical) + [CH2]c1cc[nH]n1; 3.929
- C-H: C=C[CH]c1cc[nH]n1 + [H] (hydrogen atom); 3.425

C=Cc1cc(F)n[nH]1:

- C-F: C=Cc1c[c]n[nH]1 + [F] (fluorine atom); 5.620
- C-C: [CH]=C (vinyl radical) + Fc1c[c][nH]n1; 5.365
- C-H: C=Cc1[c]c(F)n[nH]1 + [H] (hydrogen atom); 5.296
- C-H: [CH]=Cc1cc(F)n[nH]1 + [H] (hydrogen atom); 4.815
- C-H: C=[C]c1cc(F)n[nH]1 + [H] (hydrogen atom); 4.557
- N-H: C=CC1=CC(F)=N[N]1 + [H] (hydrogen atom); 4.292

C=Cc1cc(S)[nH]n1:

- C-C: [CH]=C (vinyl radical) + Sc1c[c]n[nH]1; 5.288
- C-H: C=Cc1[c]c(S)[nH]n1 + [H] (hydrogen atom); 5.239
- C-H: [CH]=Cc1cc(S)[nH]n1 + [H] (hydrogen atom); 4.835
- C-H: C=[C]c1cc(S)[nH]n1 + [H] (hydrogen atom); 4.670
- N-H: C=CC1=N[N]C(S)=C1 + [H] (hydrogen atom); 4.110
- C-S: C=Cc1c[c][nH]n1 + [SH] (sulfanyl radical); 4.083
- S-H: C=Cc1cc([S])[nH]n1 + [H] (hydrogen atom); 3.294

CC#Cc1ccn[nH]1:

- C-C: [C]#CC + [c]1ccn[nH]1; 6.360
- C-C: [CH3] (methyl radical) + [C]#Cc1ccn[nH]1; 5.273
- C-H: CC#Cc1[c]cn[nH]1 + [H] (hydrogen atom); 5.253
- C-H: CC#Cc1c[c]n[nH]1 + [H] (hydrogen atom); 5.089
- N-H: CC#CC1=CC=N[N]1 + [H] (hydrogen atom); 4.492
- C-H: [CH2]C#Cc1ccn[nH]1 + [H] (hydrogen atom); 3.838

CC(C)c1ccn[nH]1:

- C-H: CC(C)c1[c]cn[nH]1 + [H] (hydrogen atom); 5.214
- C-H: CC(C)c1c[c]n[nH]1 + [H] (hydrogen atom); 5.066
- C-C: C[CH]C (isopropyl radical) + [c]1ccn[nH]1; 4.704
- N-H: CC(C)C1=CC=N[N]1 + [H] (hydrogen atom); 4.573
- C-H: [CH2]C(C)c1ccn[nH]1 + [H] (hydrogen atom); 4.402
- C-H: C[C](C)c1ccn[nH]1 + [H] (hydrogen atom); 3.711
- C-C: [CH3] (methyl radical) + C[CH]c1ccn[nH]1; 3.316

CCc1cc(S)[nH]n1:

- C-H: CCc1[c]c(S)[nH]n1 + [H] (hydrogen atom); 5.233
- C-C: [CH2]C (ethyl radical) + Sc1c[c]n[nH]1; 4.685
- C-H: [CH2]Cc1cc(S)[nH]n1 + [H] (hydrogen atom); 4.411
- N-H: CCC1=N[N]C(S)=C1 + [H] (hydrogen atom); 4.202
- C-S: CCc1c[c][nH]n1 + [SH] (sulfanyl radical); 4.078
- C-H: C[CH]c1cc(S)[nH]n1 + [H] (hydrogen atom); 3.866
- C-C: [CH3] (methyl radical) + [CH2]c1cc(S)[nH]n1; 3.463
- S-H: CCc1cc([S])[nH]n1 + [H] (hydrogen atom); 3.276